# Geometry, computed (gas phase, Å, at the energy minimum)

## C/C=C(/C(C)C)C1CC1, C9H16

25
C/C=C(/C(C)C)C1CC1
H -0.9149 -2.0627 2.5370
H 2.7759 -0.6854 0.4263
H -0.9999 -0.4826 3.2874
C 1.2314 0.5166 -0.5249
C 2.5629 0.3574 0.1934
H 0.8996 2.5728 0.0601
C -1.2588 0.0138 -0.5206
H 1.8230 2.3945 -1.4362
H 0.0802 2.1266 -1.4402
H 1.0967 -0.5322 1.9499
H -1.7508 -2.1289 -0.2659
C -1.3774 -0.6478 -1.8692
C 0.9909 1.9911 -0.8588
H 1.2971 -0.0231 -1.4755
C 0.0394 -0.0447 0.2220
C -2.1194 -1.2066 -0.6888
H 3.3687 0.7350 -0.4358
H -1.9764 -0.8244 1.8598
H -1.9416 -0.1433 -2.6387
H 2.5772 0.9255 1.1247
C 0.1234 -0.5110 1.4748
H -3.1915 -1.0837 -0.6532
C -1.0104 -0.9958 2.3249
H -0.5255 -1.2096 -2.2232
H -1.7998 0.9484 -0.4291

Rotational constants (GHz): 1.932, 1.324, 0.914

## C/C=C(\C(C)C)C1CC1, C9H16

25
C/C=C(\C(C)C)C1CC1
H -0.5263 2.3046 -0.6219
H -2.9143 1.5596 -1.1605
H 2.0338 0.1744 0.3025
H -0.6085 -2.9682 0.7202
C 1.3007 2.0105 1.2353
C -0.8238 1.2763 -0.7943
H -1.9129 1.6430 -2.5942
H -0.0413 0.7767 2.4875
H 0.5316 2.7538 1.0965
C -2.0440 1.1163 -1.6480
C 1.1146 0.6631 0.6022
C 0.7251 -1.7786 -1.3636
C -0.3198 -1.1627 -0.4308
C -0.3562 -1.9220 0.8948
H 0.6122 -1.8875 1.3932
H 0.7432 -1.2683 -2.3260
H -2.2799 0.0808 -1.8753
H 1.7232 -1.7177 -0.9285
C -0.0690 0.3186 -0.2387
H -1.0976 -1.4998 1.5726
H 2.3047 2.4037 1.2837
H 1.7295 0.4164 2.7374
H 0.5051 -2.8327 -1.5358
H -1.2937 -1.2858 -0.9036
C 0.9638 0.8257 2.0953

Rotational constants (GHz): 1.719, 1.389, 0.955

## C/C=C(/C1CCC1)C1CC1, C10H16

26
C/C=C(/C1CCC1)C1CC1
H -0.8580 -0.7983 -2.4352
C -1.6407 -0.6622 -1.6890
C 1.4461 0.2668 2.3579
C 0.8278 0.7215 1.0662
C 1.0676 -1.2507 -0.4502
H -2.5224 0.9757 -2.9842
C -2.4225 0.6428 -1.9540
H -0.0350 1.8795 2.7645
H -0.5614 1.7442 -1.6298
H -0.7607 0.2248 2.5375
C 0.0766 0.8841 2.3628
H 2.9394 -0.8175 0.5265
H -1.7660 -0.1649 0.4117
H 0.6008 -1.8993 -1.1842
C 2.4910 -1.5704 -0.1149
H -1.7721 2.1672 -0.3969
H 2.2671 0.8395 2.7626
C -1.4090 1.3765 -1.0500
H 1.5056 -0.7982 2.5237
H -3.4081 0.6115 -1.4919
H 2.5673 -2.5379 0.3855
H -2.1989 -1.5895 -1.5792
H 3.0858 -1.6409 -1.0265
C 0.3298 -0.2505 0.0468
C -1.0710 0.0007 -0.4170
H 1.2210 1.6453 0.6574

Rotational constants (GHz): 1.983, 0.938, 0.696